Electron affinities of radicals (calculated, gas phase, 298.15 K, from a machine-learned potential, ±0.5 kcal/mol)

radical: anion | electron affinity (kcal/mol)
c1cnc2c(c1)[N]CN2: c1cnc2c(c1)[N-]CN2 | 33.2
c1cnc2c(c1)NC[N]2: c1cnc2c(c1)NC[N-]2 | 36.9